Conformers, computed (gas phase, atoms numbered as in the SMILES, hydrogens last, ±0.1 kcal/mol)

CC[C@@H]1C[C@@H]2[C@@H](C1)[C@H](CCO)C[C@H]2N(C)C

{"conformer": "1", "shape": "C1-C2-C3-C4 -69°; C6-C8-C9-C10 179°; C8-C9-C10-O11 -63°; C9-C10-O11-H34 177°; C12-C13-N14-C15 -65°", "delta_e_kcal_per_mol": 0.00}
{"conformer": "2", "shape": "C1-C2-C3-C4 180°; C6-C8-C9-C10 65°; C8-C9-C10-O11 59°; C9-C10-O11-H34 61°; C12-C13-N14-C15 -66°", "delta_e_kcal_per_mol": 0.05}
{"conformer": "3", "shape": "C1-C2-C3-C4 -179°; C6-C8-C9-C10 170°; C8-C9-C10-O11 65°; C9-C10-O11-H34 180°; C12-C13-N14-C15 -64°", "delta_e_kcal_per_mol": 0.56}
{"conformer": "4", "shape": "C1-C2-C3-C4 -179°; C6-C8-C9-C10 169°; C8-C9-C10-O11 62°; C9-C10-O11-H34 62°; C12-C13-N14-C15 -66°", "delta_e_kcal_per_mol": 0.81}
{"conformer": "5", "shape": "C1-C2-C3-C4 -180°; C6-C8-C9-C10 179°; C8-C9-C10-O11 -63°; C9-C10-O11-H34 179°; C12-C13-N14-C15 -163°", "delta_e_kcal_per_mol": 1.34}

CC[C@@H]1C[C@@H]2[C@H](CCO)C[C@@H](N(C)C)[C@@H]2C1

{"conformer": "1", "shape": "C1-C2-C3-C4 -65°; C5-C6-C7-C8 63°; C6-C7-C8-O9 62°; C7-C8-O9-H31 -179°; C10-C11-N12-C13 -171°", "delta_e_kcal_per_mol": 0.00}
{"conformer": "2", "shape": "C1-C2-C3-C4 -180°; C5-C6-C7-C8 178°; C6-C7-C8-O9 -59°; C7-C8-O9-H31 -178°; C10-C11-N12-C13 59°", "delta_e_kcal_per_mol": 0.89}
{"conformer": "3", "shape": "C1-C2-C3-C4 180°; C5-C6-C7-C8 62°; C6-C7-C8-O9 63°; C7-C8-O9-H31 -66°; C10-C11-N12-C13 -73°", "delta_e_kcal_per_mol": 1.36}
{"conformer": "4", "shape": "C1-C2-C3-C4 -65°; C5-C6-C7-C8 174°; C6-C7-C8-O9 -176°; C7-C8-O9-H31 -60°; C10-C11-N12-C13 -73°", "delta_e_kcal_per_mol": 1.63}
{"conformer": "5", "shape": "C1-C2-C3-C4 58°; C5-C6-C7-C8 73°; C6-C7-C8-O9 -67°; C7-C8-O9-H31 -180°; C10-C11-N12-C13 -172°", "delta_e_kcal_per_mol": 1.66}

CC[C@@H]1C[C@H]2[C@H](CCO)C[C@H](N(C)C)[C@H]2C1

{"conformer": "1", "shape": "C1-C2-C3-C4 -179°; C5-C6-C7-C8 62°; C6-C7-C8-O9 61°; C7-C8-O9-H31 175°; C10-C11-N12-C13 -179°", "delta_e_kcal_per_mol": 0.00}
{"conformer": "2", "shape": "C1-C2-C3-C4 -65°; C5-C6-C7-C8 179°; C6-C7-C8-O9 -58°; C7-C8-O9-H31 -63°; C10-C11-N12-C13 59°", "delta_e_kcal_per_mol": 0.22}
{"conformer": "3", "shape": "C1-C2-C3-C4 -179°; C5-C6-C7-C8 64°; C6-C7-C8-O9 -180°; C7-C8-O9-H31 -58°; C10-C11-N12-C13 -179°", "delta_e_kcal_per_mol": 0.71}
{"conformer": "4", "shape": "C1-C2-C3-C4 57°; C5-C6-C7-C8 179°; C6-C7-C8-O9 -58°; C7-C8-O9-H31 -63°; C10-C11-N12-C13 59°", "delta_e_kcal_per_mol": 1.62}
{"conformer": "5", "shape": "C1-C2-C3-C4 -179°; C5-C6-C7-C8 63°; C6-C7-C8-O9 65°; C7-C8-O9-H31 -61°; C10-C11-N12-C13 75°", "delta_e_kcal_per_mol": 1.82}

C1CC[C@@H]2CC[C@@H]3C[C@H]3[C@@H]2CC1

{"conformer": "1", "shape": "differs in other angles", "delta_e_kcal_per_mol": 0.00}
{"conformer": "2", "shape": "differs in other angles", "delta_e_kcal_per_mol": 2.33}
{"conformer": "3", "shape": "differs in other angles", "delta_e_kcal_per_mol": 3.38}